Heats of reaction, computed (gas phase, 298.15 K, machine-learned potential, ±3 kJ/mol)

reaction: type | reaction enthalpy (kJ/mol) | ΔG (kJ/mol)
C=CCOC(C=C)SC + 1,3-butadiene, C=CC=C → C=CC(OCC1CC=CCC1)SC: Diels-Alder reaction with 1,3-butadiene | -171.5 | -109.4
CSc1cccc(C(C)C)n1 + chlorine, ClCl → CSc1cccc(C(C)CCl)n1 + hydrogen chloride, Cl: chlorination of a saturated carbon | -121.9 | -118.7
O=C(O)c1coc(Cc2ccccc2)n1 → c1ccc(Cc2ncco2)cc1 + carbon dioxide, O=C=O: loss of carbon dioxide | -21.3 | -68.2
O=C1CC(=O)N(c2ccco2)C(=O)N1 + chlorine, ClCl → O=C1CC(=O)N(c2occc2Cl)C(=O)N1 + hydrogen chloride, Cl: chlorination of the aromatic ring | -109.8 | -107.0
COCCSSCF + chlorine, ClCl → COC(Cl)CSSCF + hydrogen chloride, Cl: chlorination of a saturated carbon | -142.8 | -140.7
CC(C)C(O)C=CC=O + hydrogen, [H][H] → CC(C)C(O)C=CCO: hydrogenation of the C=O bond | -58.1 | -22.4
COC(=O)CNC(=O)c1cccc(Br)c1 + water, O → methanol, CO + O=C(O)CNC(=O)c1cccc(Br)c1: hydrolysis of the C(=O)-O bond | 22.1 | 16.4
O=C(O)C1CC(Cc2ccccc2)CO1 + chlorine, ClCl → O=C(O)C1(Cl)CC(Cc2ccccc2)CO1 + hydrogen chloride, Cl: chlorination of a saturated carbon | -122.6 | -122.8
CC(C)C1CC(=O)N(C(N)=O)C1 + methane, C → CC1CC(=O)N(C(N)=O)C1 + propane, CCC: exchange of groups with methane | 19.4 | 11.6
Clc1ccc(-c2cc[nH]n2)cc1 + nitric acid, O[N+](=O)[O-] → O=[N+]([O-])c1cc(-c2ccc(Cl)cc2)n[nH]1 + water, O: nitration of the aromatic ring with nitric acid | -108.5 | -101.9
C=CC(COC)CC(C=C)C1CC1 + hydrogen, [H][H] → C=CC(CC(CC)COC)C1CC1: hydrogenation of the C=C bond | -123.3 | -87.1